Computed heats of reaction (isolated molecules, 298.15 K, ±0.02 eV)

reaction                                 ΔH (eV)  ΔG (eV)  log10 K
C=CC(O)CCl + Br = CC(Br)C(O)CCl          -0.879   -0.401   6.8
C=CC(O)CCl + Cl = CC(Cl)C(O)CCl          -0.795   -0.323   5.5
C=CC(O)CCl + C = C=CC + OCCCl            0.226    0.131    -2.2
C=CC(O)CCl + BrBr = OC(CCl)C(Br)CBr      -1.294   -0.791   13.4
C=CC(O)CCl + O = C=CC(O)CO + Cl          0.227    0.241    -4.1
C=CC(O)CCl + Cl = OC(CCl)CCCl            -0.711   -0.257   4.4
C=CC(O)CCl + ClCl = C=CC(O)C(Cl)Cl + Cl  -1.140   -1.113   18.8
C=CC(O)CCl = C=CC(=C)O + Cl              0.304    -0.146   2.5